Computed electron affinities of radicals (isolated molecules, 298.15 K, ±0.4 kcal/mol):

| radical | anion | electron affinity (kcal/mol) |
| --- | --- | --- |
| [NH]CC1CCC1 | [NH-]CC1CCC1 | 17.8 |
| NCC1CC[C]1C=O | NCC1CC[C-]1C=O | 43.2 |